**Conformers (computed, isolated molecules, atoms numbered as in the SMILES, hydrogens last, machine-learned potential, ±0.004 eV)**

**CO[C@H]1O[C@H]1c1cccs1**

conformer: shape | ΔE (eV)
1: C1-O2-C3-O4 79°; O4-C5-C6-C7 24° | 0.000
2: C1-O2-C3-O4 -163°; O4-C5-C6-C7 -139° | 0.011
3: C1-O2-C3-O4 -157°; O4-C5-C6-C7 23° | 0.030
4: C1-O2-C3-O4 77°; O4-C5-C6-C7 131° | 0.061

**COC1CCCCC1**

1: C1-O2-C3-C4 -164°; O2 on C3 equatorial | 0.000
2: C1-O2-C3-C4 64°; O2 on C3 equatorial | 0.089
3: C1-O2-C3-C4 -158° | 0.243
4: C1-O2-C3-C4 -66°; O2 on C3 axial | 0.285

**CC(=O)C[C@H](CO)B(O)O**

1: C1-C2-C4-C5 -137°; C2-C4-C5-C6 48°; C4-C5-C6-O7 47°; C5-C6-O7-H19 177°; C4-C5-B8-O9 -137°; hydrogen bond O10-H···O3 1.79 Å | 0.000
2: C1-C2-C4-C5 -113°; C2-C4-C5-C6 67°; C4-C5-C6-O7 -67°; C5-C6-O7-H19 -170°; C4-C5-B8-O9 -167°; hydrogen bond O10-H···O3 1.77 Å | 0.025
3: C1-C2-C4-C5 -144°; C2-C4-C5-C6 -160°; C4-C5-C6-O7 176°; C5-C6-O7-H19 -70°; C4-C5-B8-O9 -20°; hydrogen bond O10-H···O7 1.94 Å | 0.036
4: C1-C2-C4-C5 -161°; C2-C4-C5-C6 -171°; C4-C5-C6-O7 -66°; C5-C6-O7-H19 -176°; C4-C5-B8-O9 -176° | 0.251
5: C1-C2-C4-C5 -166°; C2-C4-C5-C6 -172°; C4-C5-C6-O7 -71°; C5-C6-O7-H19 67°; C4-C5-B8-O9 -171° | 0.276